Electron affinities of radicals, computed (isolated molecules, 298.15 K, machine-learned potential, ±0.02 eV)

radical,anion,electron affinity (eV)
CN(C)c1ccc(C([O])=O)o1,CN(C)c1ccc(C(=O)[O-])o1,3.350